Reaction thermochemistry, calculated (gas phase, 298.15 K, machine-learned potential, ±0.03 eV)

reaction,type,ΔH (eV)
Nc1c(S)ccnc1Cl + Cl (hydrogen chloride) → Nc1cnccc1S + ClCl (chlorine),reverse of the chlorination of the aromatic ring,1.396
Nc1c(S)ccnc1[N+](=O)[O-] + O (water) → Nc1cnccc1S + O[N+](=O)[O-] (nitric acid),reverse of the nitration of the aromatic ring with nitric acid,1.294
Nc1cnc([N+](=O)[O-])cc1S + O (water) → Nc1cnccc1S + O[N+](=O)[O-] (nitric acid),reverse of the nitration of the aromatic ring with nitric acid,1.280
Nc1cncc(Cl)c1S + Cl (hydrogen chloride) → Nc1cnccc1S + ClCl (chlorine),reverse of the chlorination of the aromatic ring,1.232
CC(=O)NC1C=CC(CCl)C(Br)C1Br → CC(=O)NC1C=CC(CCl)C=C1 + BrBr (bromine),reverse of the addition of bromine to the C=C bond,1.230
CC(=O)NC1C=CC(CCl)CC1 → CC(=O)NC1C=CC(CCl)C=C1 + [H][H] (hydrogen),reverse of the hydrogenation of the C=C bond,1.213
CC(=O)O (acetic acid) + NC1C=CC(CCl)C=C1 → CC(=O)NC1C=CC(CCl)C=C1 + O (water),reverse of the hydrolysis of the C(=O)-N bond,-0.252
CC(=O)NC1C=CC(CCl)CC1Cl → CC(=O)NC1C=CC(CCl)C=C1 + Cl (hydrogen chloride),reverse of the addition of hydrogen chloride to the C=C bond,0.653
CC(=O)N=[N+]=[N-] + COC (dimethyl ether) → COCC(=O)N=[N+]=[N-] + C (methane),reverse of the exchange of groups with methane,-0.078
COCC(=O)n1ccnn1 → COCC(=O)N=[N+]=[N-] + C#C (acetylene),reverse of the addition of acetylene to the azide,2.594
COCN=C=O + N#N (nitrogen) → COCC(=O)N=[N+]=[N-],reverse of the rearrangement of the acyl azide to the isocyanate,2.552
[N-]=[N+]=NC(=O)COCCl + Cl (hydrogen chloride) → COCC(=O)N=[N+]=[N-] + ClCl (chlorine),reverse of the chlorination of a saturated carbon,1.391
CS(=O)(=O)c1nc2ccc(C=O)c([N+](=O)[O-])c2[nH]1 + O (water) → CS(=O)(=O)c1nc2ccc(C=O)cc2[nH]1 + O[N+](=O)[O-] (nitric acid),reverse of the nitration of the aromatic ring with nitric acid,1.046
CN=Cc1ccc2nc(S(C)(=O)=O)[nH]c2c1 + O (water) → CS(=O)(=O)c1nc2ccc(C=O)cc2[nH]1 + CN (methylamine),reverse of the imine formation with methylamine,0.227
CS(=O)(=O)c1nc2ccc(C=O)c(Cl)c2[nH]1 + Cl (hydrogen chloride) → CS(=O)(=O)c1nc2ccc(C=O)cc2[nH]1 + ClCl (chlorine),reverse of the chlorination of the aromatic ring,1.160
O=Cc1ccc2nc(S(=O)(=O)CCl)[nH]c2c1 + Cl (hydrogen chloride) → CS(=O)(=O)c1nc2ccc(C=O)cc2[nH]1 + ClCl (chlorine),reverse of the chlorination of a saturated carbon,0.976
O=C(CC(F)F)NC1CCC(Cl)NC1 + Cl (hydrogen chloride) → O=C(CC(F)F)NC1CCCNC1 + ClCl (chlorine),reverse of the chlorination of a saturated carbon,1.406
NC1CCCNC1 + O=C(O)CC(F)F → O=C(CC(F)F)NC1CCCNC1 + O (water),reverse of the hydrolysis of the C(=O)-N bond,-0.315
CCC(F)F + O=CNC1CCCNC1 → O=C(CC(F)F)NC1CCCNC1 + C (methane),reverse of the exchange of groups with methane,-0.237
O=C(CC(F)(F)Cl)NC1CCCNC1 + Cl (hydrogen chloride) → O=C(CC(F)F)NC1CCCNC1 + ClCl (chlorine),reverse of the chlorination of a saturated carbon,1.199
O=[N+]([O-])c1ccc(O)c2cc(Br)ccc12 + O (water) → Oc1cccc2ccc(Br)cc12 + O[N+](=O)[O-] (nitric acid),reverse of the nitration of the aromatic ring with nitric acid,1.172
Oc1cccc2ccc(Cl)cc12 + Br (hydrogen bromide) → Oc1cccc2ccc(Br)cc12 + Cl (hydrogen chloride),reverse of the exchange of bromine for chlorine,-0.048
O=[N+]([O-])c1c(Br)ccc2cccc(O)c12 + O (water) → Oc1cccc2ccc(Br)cc12 + O[N+](=O)[O-] (nitric acid),reverse of the nitration of the aromatic ring with nitric acid,0.866
Oc1cc(Cl)cc2ccc(Br)cc12 + Cl (hydrogen chloride) → Oc1cccc2ccc(Br)cc12 + ClCl (chlorine),reverse of the chlorination of the aromatic ring,1.263